Bonds broken and formed, calculated (gas phase, 298.15 K, bond dissociation enthalpies in kcal/mol, ±0.6 kcal/mol)

NCC1COC(c2ccccc2)C1 + chlorine (ClCl) → NCC1COC(Cl)C1 + chlorobenzene (Clc1ccccc1)
Broken: C-C in NCC1COC(c2ccccc2)C1 98.0, Cl-Cl in chlorine (ClCl) 57.8
Formed: C-Cl in NCC1COC(Cl)C1 84.0, C-Cl in chlorobenzene (Clc1ccccc1) 96.9
ΔH = 155.8 - 180.9 = -25.1 kcal/mol

O=C(O)C1CC(O)CO1 + water (O) → OC1COC(O)C1 + formic acid (O=CO)
Broken: C-C in O=C(O)C1CC(O)CO1 86.8, O-H in water (O) 118.6
Formed: C-O in OC1COC(O)C1 99.9, C-H in formic acid (O=CO) 98.4
ΔH = 205.4 - 198.3 = 7.1 kcal/mol

O=C(O)C1COC(C(=O)O)C1 + chloromethane (CCl) → methane (C) + O=C(O)C1CC(C(=O)O)C(Cl)O1
Broken: H-C in O=C(O)C1COC(C(=O)O)C1 95.0, C-Cl in chloromethane (CCl) 83.6
Formed: H-C in methane (C) 104.7, C-Cl in O=C(O)C1CC(C(=O)O)C(Cl)O1 82.5
ΔH = 178.6 - 187.2 = -8.6 kcal/mol